**Computed enthalpies of homolysis (isolated molecules, 298.15 K, some bonds left out, ±0.5 kcal/mol)**

C1Cc2nonc2CS1

bond: radicals formed; enthalpy of homolysis (kcal/mol)
C-H: [CH]1Cc2nonc2CS1 + [H] (hydrogen atom); 94.3
C-H: [CH]1CSCc2nonc21 + [H] (hydrogen atom); 90.6
C-H: [CH]1SCCc2nonc21 + [H] (hydrogen atom); 83.6

C=CCCC(C)ON=O

C-H: [CH]=CCCC(C)ON=O + [H] (hydrogen atom); 111.4
C-H: C=[C]CCC(C)ON=O + [H] (hydrogen atom); 107.7
C-H: [CH2]C(CCC=C)ON=O + [H] (hydrogen atom); 103.0
C-C: [CH]=C (vinyl radical) + [CH2]CC(C)ON=O; 101.0
C-H: C=CC[CH]C(C)ON=O + [H] (hydrogen atom); 100.2
C-H: C=CCC[C](C)ON=O + [H] (hydrogen atom); 97.8
C-C: C=CCC[CH]ON=O + [CH3] (methyl radical); 89.0
C-H: C=C[CH]CC(C)ON=O + [H] (hydrogen atom); 86.0
C-C: [CH2]C=C (allyl radical) + [CH2]C(C)ON=O; 76.5
C-O: C=CCC[CH]C + [O]N=O; 62.1
N-O: C=CCCC(C)[O] + [N]=O; 42.6